**Computed conformers (gas phase, atoms numbered as in the SMILES, hydrogens last, ±0.4 kJ/mol)**

CCO[C@@H]1NCCCCC[C@@H]1F:

{"conformer": "1", "shape": "C1-C2-O3-C4 168°; C2-O3-C4-N5 -172°", "energy_above_the_lowest_kj_per_mol": 0.0}
{"conformer": "2", "shape": "C1-C2-O3-C4 168°; C2-O3-C4-N5 -171°", "energy_above_the_lowest_kj_per_mol": 0.6}
{"conformer": "3", "shape": "C1-C2-O3-C4 -175°; C2-O3-C4-N5 -68°", "energy_above_the_lowest_kj_per_mol": 1.9}
{"conformer": "4", "shape": "C1-C2-O3-C4 62°; C2-O3-C4-N5 -177°", "energy_above_the_lowest_kj_per_mol": 6.6}

CCO[C@@H]1NCCN1/C=C\c1c[nH]cc1OC(F)(F)F:

{"conformer": "1", "shape": "C1-C2-O3-C4 -179°; C2-O3-C4-N5 -172°; C7-N8-C9-C10 -54°; C9-C10-C11-C12 -19°; C14-C15-O16-C17 -79°", "energy_above_the_lowest_kj_per_mol": 0.0}
{"conformer": "2", "shape": "C1-C2-O3-C4 -175°; C2-O3-C4-N5 -138°; C7-N8-C9-C10 164°; C9-C10-C11-C12 -16°; C14-C15-O16-C17 87°", "energy_above_the_lowest_kj_per_mol": 2.4}
{"conformer": "3", "shape": "C1-C2-O3-C4 -178°; C2-O3-C4-N5 57°; C7-N8-C9-C10 46°; C9-C10-C11-C12 29°; C14-C15-O16-C17 82°", "energy_above_the_lowest_kj_per_mol": 2.5}
{"conformer": "4", "shape": "C1-C2-O3-C4 -110°; C2-O3-C4-N5 58°; C7-N8-C9-C10 -27°; C9-C10-C11-C12 132°; C14-C15-O16-C17 -11°", "energy_above_the_lowest_kj_per_mol": 5.0}

CCO[C@@H]1NCN[C@@H]1NC(=O)[C@H]1CCNCN1:

{"conformer": "1", "shape": "C1-C2-O3-C4 -176°; C2-O3-C4-N5 -78°; N7-C8-N9-C10 104°; C8-N9-C10-O11 -2°; N9-C10-C12-C13 -101°; C10 on C12 equatorial", "energy_above_the_lowest_kj_per_mol": 0.0}
{"conformer": "2", "shape": "C1-C2-O3-C4 72°; C2-O3-C4-N5 -113°; N7-C8-N9-C10 179°; C8-N9-C10-O11 -11°; N9-C10-C12-C13 -102°; C10 on C12 equatorial", "energy_above_the_lowest_kj_per_mol": 2.6}
{"conformer": "3", "shape": "C1-C2-O3-C4 -77°; C2-O3-C4-N5 -72°; N7-C8-N9-C10 57°; C8-N9-C10-O11 -8°; N9-C10-C12-C13 -102°; C10 on C12 equatorial; hydrogen bond N7-H···O11 2.24 Å", "energy_above_the_lowest_kj_per_mol": 3.3}
{"conformer": "4", "shape": "C1-C2-O3-C4 178°; C2-O3-C4-N5 -76°; N7-C8-N9-C10 149°; C8-N9-C10-O11 -23°; N9-C10-C12-C13 -158°; C10 on C12 equatorial; hydrogen bond N9-H···N17 2.13 Å", "energy_above_the_lowest_kj_per_mol": 6.3}
{"conformer": "5", "shape": "C1-C2-O3-C4 -82°; C2-O3-C4-N5 -117°; N7-C8-N9-C10 126°; C8-N9-C10-O11 -8°; N9-C10-C12-C13 110°; C10 on C12 equatorial", "energy_above_the_lowest_kj_per_mol": 10.0}

CCO[C@@H]1NCN[C@H]1NC(=O)[C@@H]1CCNCN1:

{"conformer": "1", "shape": "C1-C2-O3-C4 -178°; C2-O3-C4-N5 -68°; N7-C8-N9-C10 64°; C8-N9-C10-O11 1°; N9-C10-C12-C13 150°; C10 on C12 equatorial", "energy_above_the_lowest_kj_per_mol": 0.0}
{"conformer": "2", "shape": "C1-C2-O3-C4 -76°; C2-O3-C4-N5 -67°; N7-C8-N9-C10 66°; C8-N9-C10-O11 1°; N9-C10-C12-C13 152°; C10 on C12 equatorial", "energy_above_the_lowest_kj_per_mol": 4.3}
{"conformer": "3", "shape": "C1-C2-O3-C4 98°; C2-O3-C4-N5 56°; N7-C8-N9-C10 -62°; C8-N9-C10-O11 -4°; N9-C10-C12-C13 146°; C10 on C12 equatorial", "energy_above_the_lowest_kj_per_mol": 21.7}
{"conformer": "4", "shape": "C1-C2-O3-C4 83°; C2-O3-C4-N5 -164°; N7-C8-N9-C10 62°; C8-N9-C10-O11 2°; N9-C10-C12-C13 154°; C10 on C12 equatorial", "energy_above_the_lowest_kj_per_mol": 24.6}
{"conformer": "5", "shape": "C1-C2-O3-C4 -83°; C2-O3-C4-N5 -86°; N7-C8-N9-C10 61°; C8-N9-C10-O11 -6°; N9-C10-C12-C13 -92°; C10 on C12 equatorial; hydrogen bond N7-H···O11 2.30 Å", "energy_above_the_lowest_kj_per_mol": 31.4}

CCO[C@@H]1NCN[C@H]1NC(=O)[C@H]1CCNCN1:

{"conformer": "1", "shape": "C1-C2-O3-C4 -179°; C2-O3-C4-N5 -159°; N7-C8-N9-C10 -169°; C8-N9-C10-O11 -2°; N9-C10-C12-C13 -151°; C10 on C12 equatorial", "energy_above_the_lowest_kj_per_mol": 0.0}
{"conformer": "2", "shape": "C1-C2-O3-C4 -179°; C2-O3-C4-N5 -84°; N7-C8-N9-C10 179°; C8-N9-C10-O11 -4°; N9-C10-C12-C13 -154°; C10 on C12 equatorial", "energy_above_the_lowest_kj_per_mol": 7.2}
{"conformer": "3", "shape": "C1-C2-O3-C4 84°; C2-O3-C4-N5 -158°; N7-C8-N9-C10 -172°; C8-N9-C10-O11 -5°; N9-C10-C12-C13 97°; C10 on C12 equatorial", "energy_above_the_lowest_kj_per_mol": 7.8}
{"conformer": "4", "shape": "C1-C2-O3-C4 86°; C2-O3-C4-N5 -167°; N7-C8-N9-C10 -157°; C8-N9-C10-O11 7°; N9-C10-C12-C13 -143°; C10 on C12 equatorial", "energy_above_the_lowest_kj_per_mol": 9.9}
{"conformer": "5", "shape": "C1-C2-O3-C4 72°; C2-O3-C4-N5 -110°; N7-C8-N9-C10 177°; C8-N9-C10-O11 -8°; N9-C10-C12-C13 -157°; C10 on C12 equatorial", "energy_above_the_lowest_kj_per_mol": 17.5}

CCO[C@@H]1NCNC[C@H]1C(=O)N[C@@H]1CC[C@@](CO)(CCO)CO1:

{"conformer": "1", "shape": "C1-C2-O3-C4 -177°; C2-O3-C4-N5 -72°; C8-C9-C10-O11 34°; C9-C10-N12-C13 -167°; C10-N12-C13-C14 -83°; O3 on C4 equatorial; C10 on C9 equatorial; N12 on C13 equatorial; C17 on C16 axial; C19 on C16 equatorial", "energy_above_the_lowest_kj_per_mol": 0.0}
{"conformer": "2", "shape": "C1-C2-O3-C4 -175°; C2-O3-C4-N5 -72°; C8-C9-C10-O11 10°; C9-C10-N12-C13 -159°; C10-N12-C13-C14 -163°; hydrogen bond N12-H···O3 2.17 Å; hydrogen bond O18-H···O23 1.93 Å", "energy_above_the_lowest_kj_per_mol": 1.3}
{"conformer": "3", "shape": "C1-C2-O3-C4 -178°; C2-O3-C4-N5 -73°; C8-C9-C10-O11 59°; C9-C10-N12-C13 177°; C10-N12-C13-C14 57°; hydrogen bond O18-H···O21 1.87 Å", "energy_above_the_lowest_kj_per_mol": 6.6}
{"conformer": "4", "shape": "C1-C2-O3-C4 -84°; C2-O3-C4-N5 -73°; C8-C9-C10-O11 -105°; C9-C10-N12-C13 -175°; C10-N12-C13-C14 -67°", "energy_above_the_lowest_kj_per_mol": 31.1}
{"conformer": "5", "shape": "C1-C2-O3-C4 -109°; C2-O3-C4-N5 57°; C8-C9-C10-O11 -28°; C9-C10-N12-C13 -176°; C10-N12-C13-C14 -149°; hydrogen bond N12-H···O3 1.90 Å", "energy_above_the_lowest_kj_per_mol": 36.9}